Vibrations (calculated, isolated molecules, harmonic):

**C=C(Br)[C@H]1C[C@H](Cl)N1[C@@H](S)NC, C7H12BrClN2S**

Harmonic vibrations (cm^-1): 34, 39, 72, 86, 108, 137, 150, 153, 175, 208, 246, 297, 341, 356, 384, 416, 469, 532, 547, 566, 638, 669, 704, 768, 820, 827, 914, 927, 963, 964, 1011, 1012, 1055, 1105, 1157, 1165, 1184, 1216, 1229, 1242, 1245, 1264, 1290, 1296, 1319, 1344, 1358, 1441, 1459, 1477, 1497, 1503, 1532, 1676, 2709, 3003, 3020, 3030, 3086, 3099, 3135, 3155, 3161, 3179, 3258, 3516
Zero-point energy: 5.079 eV
Entropy at 298.15 K (vibrations below 60 cm^-1 counted as 60): 506.0 J/(mol K)
Rotational constants (GHz): 0.661, 0.369, 0.304

**C=C(Br)c1ccc(NC(=O)CS)cc1C#C[C@H]1CC[C@H](C#N)CN1, C18H18BrN3OS**

Harmonic vibrations (cm^-1): 15, 20, 26, 32, 37, 50, 68, 70, 84, 93, 95, 112, 143, 154, 184, 226, 231, 263, 271, 292, 305, 324, 358, 363, 378, 409, 416, 419, 443, 473, 483, 488, 548, 556, 574, 594, 613, 630, 647, 661, 670, 681, 711, 753, 761, 771, 777, 801, 813, 822, 861, 865, 888, 890, 908, 916, 934, 967, 989, 990, 1014, 1021, 1052, 1078, 1086, 1092, 1118, 1142, 1162, 1196, 1198, 1213, 1226, 1242, 1255, 1276, 1280, 1287, 1312, 1320, 1324, 1336, 1346, 1369, 1375, 1400, 1414, 1420, 1433, 1448, 1485, 1493, 1495, 1509, 1528, 1574, 1622, 1652, 1673, 1751, 2285, 2291, 2703, 2987, 3046, 3054, 3068, 3069, 3079, 3102, 3103, 3111, 3148, 3152, 3180, 3195, 3254, 3255, 3535, 3557
Zero-point energy: 8.884 eV
Entropy at 298.15 K (vibrations below 60 cm^-1 counted as 60): 695.3 J/(mol K)
Rotational constants (GHz): 0.296, 0.080, 0.068

**C=C(C#N)C#Cc1cccc(NO)c1, C11H8N2O**

Harmonic vibrations (cm^-1): 17, 38, 65, 90, 114, 181, 195, 212, 262, 303, 339, 354, 389, 434, 465, 472, 538, 576, 604, 621, 628, 682, 698, 736, 756, 797, 839, 902, 905, 939, 942, 988, 1010, 1019, 1046, 1116, 1176, 1189, 1271, 1295, 1345, 1351, 1394, 1432, 1456, 1506, 1528, 1629, 1633, 1657, 2281, 2284, 3172, 3177, 3199, 3214, 3233, 3278, 3526, 3823
Zero-point energy: 4.421 eV
Entropy at 298.15 K (vibrations below 60 cm^-1 counted as 60): 479.0 J/(mol K)
Rotational constants (GHz): 1.240, 0.306, 0.246